**Calculated conformers of C=C[C@@H]1C(=O)NC(=O)[C@H]1O (gas phase, atoms numbered as in the SMILES, hydrogens last, machine-learned potential, ±0.1 kcal/mol)**

| conformer | shape | ΔE (kcal/mol) |
| --- | --- | --- |
| 1 | C1-C2-C3-C4 142°; C7-C9-O10-H17 -37° | 0.00 |
| 2 | C1-C2-C3-C4 -124°; C7-C9-O10-H17 -39° | 0.76 |